**Heats of reaction (calculated, isolated molecules, 298.15 K, from a machine-learned potential, ±2 kJ/mol)**

| reaction | type | ΔH (kJ/mol) | Gibbs energy of reaction (kJ/mol) |
| --- | --- | --- | --- |
| CC(CCc1ccccc1)CS(C)(=O)=O + nitric acid (O[N+](=O)[O-]) -> CC(CCc1cccc([N+](=O)[O-])c1)CS(C)(=O)=O + water (O) | nitration of the aromatic ring with nitric acid | -130 | -123 |
| CC(CCl)CC#N + water (O) -> CC(CCl)CC(N)=O | addition of water to the C≡N bond | -73 | -27 |
| CC(CCl)CC(F)(F)F + chlorine (ClCl) -> CC(CC(F)(F)F)C(Cl)Cl + hydrogen chloride (Cl) | chlorination of a saturated carbon | -112 | -109 |
| CC(CCl)CC(N)=O + water (O) -> CC(CCl)CC(=O)O + ammonia (N) | hydrolysis of the C(=O)-N bond | 4 | 6 |
| CC(CCl)CC1CC1 -> C=C(C)CC1CC1 + hydrogen chloride (Cl) | loss of hydrogen chloride | 57 | 10 |
| CC(CCl)CCO + chlorine (ClCl) -> OCCC(CCl)CCl + hydrogen chloride (Cl) | chlorination of a saturated carbon | -117 | -115 |
| CC(CCl)CCl + chlorine (ClCl) -> CC(CCl)C(Cl)Cl + hydrogen chloride (Cl) | chlorination of a saturated carbon | -113 | -110 |
| CC(CCl)C[N+](=O)[O-] + methane (C) -> CC(C)C[N+](=O)[O-] + chloromethane (CCl) | exchange of groups with methane | 15 | 8 |